# Reaction thermochemistry, calculated (gas phase, 298.15 K, ±3 kJ/mol)

| reaction | type | heat of reaction (kJ/mol) | ΔG (kJ/mol) |
| --- | --- | --- | --- |
| O=C[SiH2]C[N+](=O)[O-] + [H][H] (hydrogen) → O=[N+]([O-])C[SiH2]CO | hydrogenation of the C=O bond | -100 | -61 |
| COc1nsnc1C(F)(F)F + C (methane) → COc1nsnc1C + FC(F)F (fluoroform) | exchange of groups with methane | -9 | -18 |
| COc1ccc(CCl)cc1 + ClCl (chlorine) → COc1ccc(C(Cl)Cl)cc1 + Cl (hydrogen chloride) | chlorination of a saturated carbon | -110 | -107 |
| NC(=O)c1cc([N+](=O)[O-])[nH]n1 + ClCl (chlorine) → NC(=O)c1n[nH]c([N+](=O)[O-])c1Cl + Cl (hydrogen chloride) | chlorination of the aromatic ring | -85 | -83 |
| O=C(CC1CNNC1)C1(CO)CCCS1 → O=CC1(C(=O)CC2CNNC2)CCCS1 + [H][H] (hydrogen) | loss of hydrogen from the alcohol | 70 | 31 |
| SCC=Cc1cccc(Cl)c1 + Cl (hydrogen chloride) → SCCC(Cl)c1cccc(Cl)c1 | addition of hydrogen chloride to the C=C bond | -51 | -4 |